**Effects of one substituent (computed, isolated molecules, 298.15 K, ±0.5 kcal/mol)**

Bond dissociation enthalpy:

substituent: molecule; product; bond dissociation enthalpy (kcal/mol)
fluoro: CS(=O)(=O)N1CCC(F)C1; CS(=O)(=O)N1CC[C](F)C1 + [H]; 101.5
ethynyl: C#CC1CCN(S(C)(=O)=O)C1; C#C[C]1CCN(S(C)(=O)=O)C1 + [H]; 86.6
tert-butyl: CC(C)(C)C1CCN(S(C)(=O)=O)C1; CC(C)(C)[C]1CCN(S(C)(=O)=O)C1 + [H]; 95.8
bromo: CS(=O)(=O)N1CCC(Br)C1; CS(=O)(=O)N1CC[C](Br)C1 + [H]; 98.9
ethyl: CCC1CCN(S(C)(=O)=O)C1; CC[C]1CCN(S(C)(=O)=O)C1 + [H]; 96.7
methylthio: CSC1CCN(S(C)(=O)=O)C1; CS[C]1CCN(S(C)(=O)=O)C1 + [H]; 93.1
hydroxymethyl: CS(=O)(=O)N1CCC(CO)C1; CS(=O)(=O)N1CC[C](CO)C1 + [H]; 96.6
acetamido: CC(=O)NC1CCN(S(C)(=O)=O)C1; CC(=O)N[C]1CCN(S(C)(=O)=O)C1 + [H]; 94.6
mercapto: CS(=O)(=O)N1CCC(S)C1; CS(=O)(=O)N1CC[C](S)C1 + [H]; 93.5
cyano: CS(=O)(=O)N1CCC(C#N)C1; CS(=O)(=O)N1CC[C](C#N)C1 + [H]; 91.3
carbamoyl: CS(=O)(=O)N1CCC(C(N)=O)C1; CS(=O)(=O)N1CC[C](C(N)=O)C1 + [H]; 93.7
isopropyl: CC(C)C1CCN(S(C)(=O)=O)C1; CC(C)[C]1CCN(S(C)(=O)=O)C1 + [H]; 97.0

Deprotonation enthalpy:

substituent: molecule; product; deprotonation enthalpy (kcal/mol)
hydroxy: COC(O)(C#N)CO; COC([O-])(C#N)CO; 337.4
H: COC(C)(O)C#N; COC(C)([O-])C#N; 344.6
ethyl: CCCC(O)(C#N)OC; CCCC([O-])(C#N)OC; 343.6
methoxymethyl: COCCC(O)(C#N)OC; COCCC([O-])(C#N)OC; 345.4
trifluoromethoxy: COC(O)(C#N)COC(F)(F)F; COC([O-])(C#N)COC(F)(F)F; 335.1
acetoxy: COC(O)(C#N)COC(C)=O; COC([O-])(C#N)COC(C)=O; 340.6

Proton affinity:

substituent: molecule; product; proton affinity (kcal/mol)
bromo: C#CN1CCN(Br)CC1; C#CN1CC[NH+](Br)CC1; 210.8
tert-butyl: C#CN1CCN(C(C)(C)C)CC1; C#CN1CC[NH+](C(C)(C)C)CC1; 231.7
ethyl: C#CN1CCN(CC)CC1; C#CN1CC[NH+](CC)CC1; 228.3
isopropyl: C#CN1CCN(C(C)C)CC1; C#CN1CC[NH+](C(C)C)CC1; 230.6
hydroxymethyl: C#CN1CCN(CO)CC1; C#CN1CC[NH+](CO)CC1; 222.4
methyl: C#CN1CCN(C)CC1; C#CN1CC[NH+](C)CC1; 225.2
benzyl: C#CN1CCN(Cc2ccccc2)CC1; C#CN1CC[NH+](Cc2ccccc2)CC1; 229.3
amino: C#CN1CCN(N)CC1; C#CN1CC[NH+](N)CC1; 219.9
ethynyl: C#CN1CCN(C#C)CC1; C#CN1CC[NH+](C#C)CC1; 206.9
phenyl: C#CN1CCN(c2ccccc2)CC1; C#CN1CC[NH+](c2ccccc2)CC1; 225.4
methoxy: C#CN1CCN(OC)CC1; C#CN1CC[NH+](OC)CC1; 216.3
chloro: C#CN1CCN(Cl)CC1; C#CN1CC[NH+](Cl)CC1; 208.2